Distorted molecules: calculated forces (eV/Å, ±0.009) and positions (Å); atoms in the order of the SMILES, hydrogens last

**C(=C/C=C/C1CC1)/C=C/c1ccco1**

Energy above the relaxed shape: 2.28 eV

atom	Fx (eV/Å)	Fy (eV/Å)	Fz (eV/Å)	x (Å)	y (Å)	z (Å)
C1	-0.89	2.85	2.05	0.56	1.65	1.13
C2	1.90	4.94	2.09	1.74	1.09	0.89
C3	0.08	-6.73	-3.00	2.01	-0.02	0.21
C4	0.93	-0.87	-0.29	3.19	-0.62	-0.05
C5	-2.06	2.94	-0.86	3.53	-1.96	-0.75
C6	-1.55	0.41	1.56	3.75	-1.90	-2.27
C7	-0.07	1.34	0.52	2.53	-2.58	-1.71
C8	5.31	1.40	0.48	-0.76	1.11	0.81
C9	-4.87	3.23	2.69	-1.80	1.79	1.06
C10	0.81	-3.91	-2.53	-3.15	1.35	0.88
C11	-1.74	6.56	3.90	-4.39	1.74	1.04
C12	-1.10	-1.87	-0.74	-5.37	0.90	0.54
C13	1.14	-2.01	-1.11	-4.65	-0.12	0.03
O14	-0.99	1.73	0.61	-3.28	0.04	0.18
H15	-0.33	-2.67	-1.53	0.60	2.71	1.73
H16	-1.38	-0.60	-0.10	2.68	1.67	1.17
H17	-0.62	0.60	-0.05	1.23	-0.72	-0.08
H18	0.99	0.43	0.20	4.04	-0.11	0.32
H19	0.83	-0.78	0.56	4.13	-2.60	-0.19
H20	1.28	-0.96	-0.83	4.52	-2.47	-2.64
H21	0.31	0.43	-0.11	3.52	-0.97	-2.76
H22	0.55	-0.46	0.02	1.58	-2.05	-1.83
H23	-0.24	-1.18	-0.18	2.51	-3.63	-1.69
H24	-0.37	-3.23	-1.79	-0.76	0.29	0.23
H25	0.42	-0.66	-0.66	-1.79	2.72	1.67
H26	0.78	-2.49	-1.70	-4.67	2.75	1.65
H27	0.60	0.40	0.06	-6.46	0.91	0.58
H28	0.28	1.17	0.77	-4.93	-1.06	-0.52

**FCSSCBr**

Energy above the relaxed shape: 4.11 eV

atom	Fx (eV/Å)	Fy (eV/Å)	Fz (eV/Å)	x (Å)	y (Å)	z (Å)
F1	0.42	-0.43	-5.74	2.02	-0.06	-0.42
C2	-11.59	-7.82	1.26	1.87	0.17	0.81
S3	4.19	2.90	0.45	0.09	0.97	1.19
S4	-2.56	-3.78	-0.53	-1.10	-0.42	0.87
C5	-16.34	-0.49	8.27	-1.46	-0.31	-0.96
Br6	-0.72	1.51	-0.94	-2.38	1.29	-1.16
H7	0.60	2.14	-0.14	1.68	-0.90	1.28
H8	8.79	6.24	4.83	2.59	0.60	1.12
H9	16.98	0.33	-7.34	-0.67	-0.29	-1.24
H10	0.23	-0.60	-0.12	-2.13	-1.08	-1.25